Calculated geometry (isolated molecules, Å, at the energy minimum)

CCc1ccc(OC)nc1, C8H11NO:

Rotational constants (GHz): 4.001, 0.711, 0.640

21
C8H11NO
C -2.64 -0.48 -1.92
H -3.24 -0.37 -1.01
H -0.80 -1.39 -2.57
H 2.76 2.53 1.14
C -0.08 -0.18 1.73
C -1.39 -1.30 -1.65
H -2.38 0.52 -2.26
N 1.44 0.56 0.03
C 0.64 -0.02 -0.88
H 3.50 2.08 2.70
C -0.88 -0.77 0.77
H -0.31 -0.22 2.78
C 3.02 1.71 1.80
H -3.27 -0.95 -2.68
H 0.97 0.06 -1.91
O 1.85 1.04 2.25
C -0.52 -0.70 -0.58
C 1.08 0.47 1.29
H 3.68 1.02 1.27
H -1.67 -2.31 -1.36
H -1.78 -1.29 1.07

CCc1ccc(SC)cn1, C8H11NS:

Rotational constants (GHz): 3.286, 0.569, 0.508

21
C8H11NS
H 2.11 1.72 1.63
H 3.19 -0.32 0.66
C -2.25 -0.19 -3.32
H -3.05 -0.44 -4.01
S -2.86 -0.65 -1.69
C -1.65 -0.45 0.72
C 2.89 -0.28 1.71
H -2.57 -0.86 1.11
C 0.58 0.40 1.03
H 3.75 -0.02 2.31
C 1.76 0.73 1.90
N 0.72 0.62 -0.28
H -0.13 0.51 -2.14
H 2.56 -1.28 1.99
C -0.60 -0.13 1.56
H -1.37 -0.77 -3.59
H -0.69 -0.29 2.63
C -1.51 -0.23 -0.65
C -0.30 0.31 -1.09
H -2.04 0.87 -3.39
H 1.45 0.76 2.94

CCc1ccc(SC)nc1, C8H11NS:

Rotational constants (GHz): 3.425, 0.566, 0.510

21
C8H11NS
H -3.89 3.33 0.69
H -2.44 2.76 1.55
S -3.26 1.22 -0.09
C -1.48 -0.73 -0.73
C 2.29 -1.04 -0.48
H 1.44 1.41 0.38
H 2.46 -1.52 1.63
H -2.29 3.42 -0.09
C -1.63 0.57 -0.22
H -2.35 -1.29 -1.04
C 2.57 -2.02 0.67
C 0.89 -0.50 -0.43
H 3.57 -2.42 0.60
H 3.00 -0.22 -0.44
H 2.44 -1.55 -1.43
H -0.07 -2.26 -1.22
N -0.60 1.31 0.17
C -0.21 -1.26 -0.83
C -2.92 2.85 0.59
C 0.62 0.78 0.06
H 1.86 -2.85 0.65

CN(C)c1ccc(-c2ccccc2)nc1, C13H14N2:

Rotational constants (GHz): 2.203, 0.267, 0.242

29
C13H14N2
C 0.02 0.27 0.76
H -0.31 -0.46 5.34
H 0.73 -2.29 -4.65
C 0.67 -0.92 0.43
N -0.47 1.07 -0.20
C -0.40 2.53 3.75
N 0.40 -0.80 -3.25
C 0.79 -1.31 -0.89
C 0.27 -0.49 -1.90
H -0.27 2.79 1.62
C -0.14 0.73 2.16
C 0.69 -2.18 -3.57
H -0.79 1.38 -2.19
H -0.49 3.59 3.95
H -0.51 1.96 5.82
C -0.29 0.26 4.53
C -0.49 -0.13 -4.17
C -0.36 0.70 -1.47
C -0.40 1.62 4.80
H -1.55 -0.30 -3.94
H -0.29 -0.49 -5.18
C -0.27 2.09 2.44
H -0.09 -1.24 3.02
H -0.31 0.95 -4.16
H -0.05 -2.88 -3.18
H 1.09 -1.54 1.21
H 1.67 -2.47 -3.18
C -0.15 -0.18 3.22
H 1.29 -2.23 -1.12

CN(C)c1ccc(C(F)(F)F)cn1, C8H9F3N2:

Rotational constants (GHz): 2.198, 0.389, 0.352

22
C8H9F3N2
H 1.42 0.62 2.73
N 0.28 -0.86 -0.84
H 2.19 1.68 1.53
F -4.17 -0.72 -1.00
H -2.46 1.48 0.54
H 3.10 0.35 2.27
F -3.79 1.29 -1.66
H 3.56 -1.23 0.85
C -0.47 0.75 0.78
C -3.27 0.05 -1.63
H -0.27 1.36 1.64
C 2.12 0.65 1.89
H 2.37 -1.90 -0.27
C -0.91 -0.78 -1.42
C -1.94 0.03 -0.96
C 2.77 -0.99 0.15
H 3.19 -0.40 -0.67
N 1.73 -0.27 0.85
C -1.70 0.81 0.16
C 0.51 -0.13 0.26
F -3.21 -0.39 -2.90
H -1.05 -1.39 -2.30

CN(C)c1ccc(C(F)(F)F)nc1, C8H9F3N2:

Rotational constants (GHz): 2.199, 0.389, 0.353

22
C8H9F3N2
C 1.71 0.59 -2.23
N 0.38 0.79 -1.67
H -0.01 2.82 -1.18
H 1.78 1.16 -3.15
C -1.03 0.52 0.30
H 0.09 2.42 -2.90
C -0.75 -2.07 3.04
F -0.93 -3.37 2.75
C -0.50 -1.25 1.80
C 0.07 0.15 -0.49
F -1.86 -1.66 3.68
H -1.65 1.36 0.02
F 0.26 -2.00 3.90
H 2.50 0.91 -1.55
H 1.72 -1.26 -0.54
C 0.84 -0.93 -0.01
C -1.32 -0.19 1.45
N 0.56 -1.61 1.09
C -0.25 2.06 -1.93
H 1.86 -0.46 -2.48
H -2.17 0.08 2.06
H -1.33 1.95 -1.98